Deprotonation enthalpies (calculated, gas phase, 298.15 K, machine-learned potential, ±1.9 kJ/mol)

O=C(F)CC1CC1:

{"ion_formed": "O=C(F)[CH-]C1CC1", "atom": "C", "deprotonation_enthalpy_kj_per_mol": 1502.1}

C=CCOC(=O)NCC:

{"ion_formed": "C=CCOC(=O)[N-]CC", "atom": "N", "deprotonation_enthalpy_kj_per_mol": 1502.6}